Computed electron affinities of radicals (isolated molecules, 298.15 K, ±0.02 eV)

radical: anion; electron affinity (eV)
[CH2]C(=O)Nc1ncccc1C1CO1: [CH2-]C(=O)Nc1ncccc1C1CO1; 2.171
CC(=O)[N]c1ncccc1C1CO1: CC(=O)[N-]c1ncccc1C1CO1; 2.908
COC(=O)C1=N[N]C(F)=C1: COC(=O)c1cc(F)[n-]n1; 3.623
[O]C(=O)CC(=O)c1ncon1: O=C([O-])CC(=O)c1ncon1; 4.033
O=C(O)[CH]C(=O)c1ncon1: O=C(O)[CH-]C(=O)c1ncon1; 3.679
C=CC1CC[C](C#N)CC1C(F)(F)F: C=CC1CC[C-](C#N)CC1C(F)(F)F; 1.687
N#C[CH]C(=O)Nc1cccc(C(N)=O)c1: N#C[CH-]C(=O)Nc1cccc(C(N)=O)c1; 3.196
N#CCC(=O)[N]c1cccc(C(N)=O)c1: N#CCC(=O)[N-]c1cccc(C(N)=O)c1; 3.577
N#CCC(=O)Nc1cccc(C([NH])=O)c1: N#CCC(=O)Nc1cccc(C([NH-])=O)c1; 3.291
[O]C(C=O)=CC(=O)CC(F)F: O=CC([O-])=CC(=O)CC(F)F; 3.692
O=CC(O)=CC(=O)[CH]C(F)F: O=CC(O)=CC(=O)[CH-]C(F)F; 3.361